# Calculated conformers of CCO[C@@]12CC[C@]1(/N=C/c1cccnc1)O2 (gas phase, atoms numbered as in the SMILES, hydrogens last, from a machine-learned potential, ±0.1 kcal/mol)

conformer: shape, energy above the lowest (kcal/mol)
- 1: C1-C2-O3-C4 85°; C2-O3-C4-C5 -164°; C6-C7-N8-C9 -138°; N8-C9-C10-C11 1°, 0.00
- 2: C1-C2-O3-C4 -179°; C2-O3-C4-C5 71°; C6-C7-N8-C9 -147°; N8-C9-C10-C11 -179°, 1.97
- 3: C1-C2-O3-C4 -174°; C2-O3-C4-C5 -62°; C6-C7-N8-C9 -150°; N8-C9-C10-C11 1°, 2.03
- 4: C1-C2-O3-C4 -68°; C2-O3-C4-C5 -52°; C6-C7-N8-C9 -151°; N8-C9-C10-C11 1°, 2.05
- 5: C1-C2-O3-C4 -78°; C2-O3-C4-C5 83°; C6-C7-N8-C9 -149°; N8-C9-C10-C11 0°, 2.13